# Conformers of CN(CS[C@]1(C(=O)O)CNCC[C@@H]2CC[C@H]21)c1ccc(Br)cn1, computed (isolated molecules, atoms numbered as in the SMILES, hydrogens last, machine-learned potential, ±0.1 kcal/mol)

conformer: shape, relative energy (kcal/mol)
- 1: C1-N2-C3-S4 70°; N2-C3-S4-C5 80°; C3-S4-C5-C6 64°; S4-C5-C6-O7 -84°; C5-C6-O8-H29 -176°, 0.00
- 2: C1-N2-C3-S4 -78°; N2-C3-S4-C5 -157°; C3-S4-C5-C6 -71°; S4-C5-C6-O7 -146°; C5-C6-O8-H29 177°, 1.57
- 3: C1-N2-C3-S4 -61°; N2-C3-S4-C5 -82°; C3-S4-C5-C6 71°; S4-C5-C6-O7 -151°; C5-C6-O8-H29 -11°, 1.79
- 4: C1-N2-C3-S4 -109°; N2-C3-S4-C5 53°; C3-S4-C5-C6 43°; S4-C5-C6-O7 31°; C5-C6-O8-H29 -179°, 1.85
- 5: C1-N2-C3-S4 123°; N2-C3-S4-C5 -48°; C3-S4-C5-C6 71°; S4-C5-C6-O7 60°; C5-C6-O8-H29 175°, 3.14